Relaxed molecules, computed positions (Å). Atoms in the order of the SMILES, hydrogens last

Positions:
C1 0.98 1.58 -0.72
N2 0.81 0.16 -0.49
C3 -0.24 -0.22 0.13
N4 -1.26 0.59 0.56
C5 -0.42 -1.70 0.36
O6 0.64 -2.43 -0.19
H7 1.91 1.75 -1.25
H8 0.16 1.98 -1.33
H9 1.02 2.15 0.21
H10 -1.89 0.20 1.25
H11 -1.07 1.57 0.68
H12 -0.49 -1.88 1.44
H13 -1.37 -2.01 -0.09
H14 1.22 -1.75 -0.57

Bonds of each atom but hydrogen, with their lengths:
C1: N2 1.45, H7 1.08, H8 1.10, H9 1.09
N2: C1 1.45, C3 1.28
C3: N2 1.28, N4 1.37, C5 1.51
N4: C3 1.37, H10 1.01, H11 1.01
C5: C3 1.51, O6 1.40, H12 1.10, H13 1.10
O6: C5 1.40, H14 0.97

Double bond: N2=C3

N2=C3 Z: C1 and N4 on the same side

SMILES: C/N=C(\N)CO


Positions:
C1 1.46 -1.50 3.42
C2 0.26 -1.45 3.43
C3 -1.20 -1.39 3.40
C4 -1.76 -1.34 1.97
C5 -1.30 -2.53 1.09
C6 -0.41 -1.91 0.01
C7 -1.04 -0.53 -0.22
C8 -0.19 0.42 -1.02
C9 -0.66 0.98 -2.21
C10 0.12 1.85 -2.96
C11 1.40 2.17 -2.52
C12 2.24 3.14 -3.29
F13 1.86 3.24 -4.57
F14 3.53 2.79 -3.29
F15 2.18 4.38 -2.77
C16 1.89 1.63 -1.33
C17 1.10 0.77 -0.59
C18 -1.33 -0.07 1.21
H19 2.53 -1.55 3.44
H20 -1.60 -2.26 3.92
H21 -1.53 -0.51 3.95
H22 -2.85 -1.36 2.06
H23 -2.16 -3.01 0.64
H24 -0.77 -3.28 1.67
H25 0.60 -1.79 0.38
H26 -0.37 -2.51 -0.90
H27 -1.99 -0.66 -0.74
H28 -1.65 0.72 -2.55
H29 -0.26 2.27 -3.88
H30 2.88 1.89 -0.99
H31 1.49 0.35 0.33
H32 -0.40 0.32 1.65
H33 -2.07 0.72 1.26

Bonds of each atom but hydrogen, with their lengths:
C1: C2 1.20, H19 1.07
C2: C1 1.20, C3 1.46
C3: C2 1.46, C4 1.54, H20 1.09, H21 1.09
C4: C3 1.54, C5 1.55, C18 1.54, H22 1.09
C5: C4 1.55, C6 1.53, H23 1.08, H24 1.09
C6: C5 1.53, C7 1.53, H25 1.08, H26 1.09
C7: C6 1.53, C8 1.50, C18 1.53, H27 1.09
C8: C7 1.50, C9 1.40, C17 1.40
C9: C8 1.40, C10 1.39, H28 1.08
C10: C9 1.39, C11 1.39, H29 1.08
C11: C10 1.39, C12 1.50, C16 1.40
C12: C11 1.50, F13 1.34, F14 1.34, F15 1.35
F13: C12 1.34
F14: C12 1.34
F15: C12 1.35
C16: C11 1.40, C17 1.38, H30 1.08
C17: C8 1.40, C16 1.38, H31 1.08
C18: C4 1.54, C7 1.53, H32 1.10, H33 1.08

Triple bond: C1#C2
Aromatic bonds: C8:C9, C8:C17, C9:C10, C10:C11, C11:C16, C16:C17

C7 [C@H]: H27, C8, C18 anticlockwise seen from C6

SMILES: C#CC[C@@H]1CC[C@H](c2ccc(C(F)(F)F)cc2)C1